A distorted molecule: calculated positions (Å) and forces (kcal/mol/Å, ±0.2); atoms in the order of the SMILES, hydrogens last

# CC(=O)O[C@@H](C[C@@H]1CO1)OC(F)(F)F

Energy above the relaxed shape: 11.3 kcal/mol

atom x y z Fx Fy Fz
C1 2.632 0.975 -0.889 62.9 -30.0 4.1
C2 1.409 0.209 -1.035 -18.1 119.6 71.4
O3 1.219 -0.741 -1.622 -18.2 -135.9 -81.4
O4 0.398 0.854 -0.335 -4.1 0.5 8.0
C5 -0.864 0.221 -0.278 -5.8 11.1 -17.3
C6 -1.058 -0.501 1.028 32.2 10.2 13.7
C7 -0.013 -1.584 1.195 -20.2 -1.1 -12.5
C8 0.495 -1.992 2.503 -19.7 31.0 -2.1
O9 1.261 -1.192 1.607 22.5 11.4 8.8
O10 -1.851 1.268 -0.333 13.6 -2.0 36.9
C11 -2.284 1.636 -1.522 19.7 -8.5 -16.2
F12 -2.901 0.627 -2.113 -21.5 -10.5 -13.8
F13 -3.098 2.656 -1.401 -3.6 3.6 -0.1
F14 -1.281 1.959 -2.352 -0.1 9.8 -0.9
H15 2.532 1.996 -1.078 -10.4 35.5 -7.9
H16 2.994 0.873 0.136 -4.0 0.0 0.3
H17 3.438 0.556 -1.537 -18.2 6.5 8.9
H18 -1.015 -0.429 -1.152 6.0 1.8 7.7
H19 -0.972 0.214 1.862 -0.9 -3.9 -8.5
H20 -2.019 -0.939 1.053 -25.7 -10.0 -0.8
H21 0.023 -2.293 0.377 -2.5 -5.3 0.6
H22 0.126 -1.492 3.393 1.7 2.0 -2.9
H23 0.834 -2.964 2.641 14.3 -35.6 3.8